## Calculated heats of reaction (gas phase, 298.15 K, from a machine-learned potential, ±0.03 eV)

{"reaction": "C#Cc1cc(O)nc(C(N)=O)n1 + ClCl = C#Cc1nc(C(N)=O)nc(O)c1Cl + Cl", "reaction_enthalpy_ev": -1.087}
{"reaction": "C#Cc1cc(O)nc(C(N)=O)n1 + [H][H] = C=Cc1cc(O)nc(C(N)=O)n1", "reaction_enthalpy_ev": -1.952}
{"reaction": "C#Cc1cc(O)nc(C(N)=O)n1 + O = C#Cc1cc(O)nc(C(=O)O)n1 + N", "reaction_enthalpy_ev": 0.172}
{"reaction": "C#Cc1cc(O)nc(C(N)=O)n1 + O[N+](=O)[O-] = C#Cc1nc(C(N)=O)nc(O)c1[N+](=O)[O-] + O", "reaction_enthalpy_ev": -0.821}
{"reaction": "C#Cc1cc(O)nc(C(N)=O)n1 + C = C#Cc1cc(O)nc(C)n1 + NC=O", "reaction_enthalpy_ev": 0.216}
{"reaction": "C=CS(=O)(=O)CCP(C)C + Br = CC(Br)S(=O)(=O)CCP(C)C", "reaction_enthalpy_ev": -0.807}
{"reaction": "C=CS(=O)(=O)CCP(C)C + O = CC(O)S(=O)(=O)CCP(C)C", "reaction_enthalpy_ev": -0.643}
{"reaction": "C=CS(=O)(=O)CCP(C)C + C = C=CS(C)(=O)=O + CCP(C)C", "reaction_enthalpy_ev": 0.176}
{"reaction": "C=CS(=O)(=O)CCP(C)C + O = CP(C)CCS(=O)(=O)CCO", "reaction_enthalpy_ev": -0.556}
{"reaction": "C=CS(=O)(=O)CCP(C)C + Cl = CP(C)CCS(=O)(=O)CCCl", "reaction_enthalpy_ev": -0.687}
{"reaction": "C=CS(=O)(=O)CCP(C)C + Br = CP(C)CCS(=O)(=O)CCBr", "reaction_enthalpy_ev": -0.780}
{"reaction": "C=CS(=O)(=O)CCP(C)C + Cl = CC(Cl)S(=O)(=O)CCP(C)C", "reaction_enthalpy_ev": -0.702}
{"reaction": "C=CS(=O)(=O)CCP(C)C + BrBr = CP(C)CCS(=O)(=O)C(Br)CBr", "reaction_enthalpy_ev": -1.120}